Computed positions (Å), displacements from the relaxed shape (Å), forces (eV/Å, ±0.009) and work on the way back, half of force times distance (eV), distorted molecules. Atoms in the order of the SMILES, hydrogens last

Nc1ccc(C/C(O)=C\C(F)(F)F)cc1:

Positions:
N1 -1.630 3.834 1.457
C2 -0.938 2.667 1.132
C3 -0.844 2.267 -0.240
C4 -0.163 1.070 -0.520
C5 0.413 0.228 0.414
C6 1.034 -1.070 0.039
C7 0.030 -2.088 -0.339
O8 -1.011 -2.212 0.525
C9 0.059 -2.840 -1.434
C10 1.149 -2.840 -2.384
F11 1.303 -1.670 -3.065
F12 0.985 -3.755 -3.359
F13 2.351 -3.122 -1.873
C14 0.278 0.666 1.778
C15 -0.393 1.822 2.096
H16 -1.674 4.510 0.687
H17 -1.337 4.231 2.312
H18 -1.241 2.850 -1.007
H19 -0.129 0.752 -1.606
H20 1.588 -1.435 0.896
H21 1.746 -0.916 -0.759
H22 -1.048 -1.460 1.095
H23 -0.767 -3.623 -1.622
H24 0.691 0.058 2.539
H25 -0.440 2.098 3.132

Displacements:
N1 -0.004 0.032 0.010
C2 -0.016 0.020 0.020
C3 -0.029 0.023 -0.016
C4 0.011 0.008 0.034
C5 0.026 -0.018 -0.018
C6 -0.006 -0.009 -0.019
C7 0.017 -0.002 -0.003
O8 0.015 0.022 0.002
C9 0.008 0.031 -0.017
C10 -0.003 -0.004 0.026
F11 0.032 -0.024 -0.030
F12 0.035 -0.004 0.005
F13 -0.013 -0.035 0.006
C14 0.000 0.014 0.019
C15 -0.024 -0.015 -0.004
H16 0.003 0.020 -0.028
H17 0.027 0.018 -0.014
H18 0.003 -0.011 -0.004
H19 -0.023 -0.011 -0.013
H20 -0.002 0.019 -0.021
H21 -0.008 0.004 -0.011
H22 0.009 0.002 -0.005
H23 -0.028 -0.041 -0.018
H24 -0.023 0.014 -0.003
H25 0.003 -0.033 -0.007

Forces:
N1 -0.092 -0.210 -1.181
C2 -0.210 -0.241 -1.869
C3 1.273 -1.431 2.781
C4 -0.565 0.069 -2.393
C5 -0.806 1.475 1.926
C6 0.705 0.284 0.119
C7 -0.746 0.236 0.320
O8 0.056 -1.125 -0.810
C9 -2.321 -1.985 0.128
C10 1.151 -0.061 -1.998
F11 -0.093 0.040 0.513
F12 -0.539 -0.147 0.231
F13 0.300 0.227 0.552
C14 0.053 -0.790 -2.336
C15 0.052 0.482 0.283
H16 0.061 -0.468 0.756
H17 0.165 0.583 0.743
H18 -0.593 0.816 -1.064
H19 0.051 0.398 1.302
H20 0.182 -0.219 0.194
H21 0.148 -0.064 -0.192
H22 0.074 0.846 0.541
H23 1.481 1.519 0.342
H24 0.361 -0.419 0.771
H25 -0.146 0.186 0.344

Work:
N1 0.009
C2 0.019
C3 0.057
C4 0.044
C5 0.041
C6 0.005
C7 0.007
O8 0.013
C9 0.041
C10 0.028
F11 0.010
F12 0.009
F13 0.004
C14 0.028
C15 0.005
H16 0.015
H17 -0.002
H18 0.003
H19 0.011
H20 0.004
H21 0.000
H22 0.000
H23 0.055
H24 0.008
H25 0.004

Sum of the work: 0.418 eV. Energy above the relaxed shape: 0.426 eV

CC(=O)NCC(O)(O)CC#N:

Positions:
C1 -0.316 -2.913 -1.049
C2 0.373 -1.809 -0.222
O3 1.535 -1.703 -0.040
N4 -0.535 -0.816 0.378
C5 -0.119 0.165 1.232
C6 0.539 1.466 0.401
O7 1.523 1.017 -0.427
O8 1.072 2.235 1.496
C9 -0.489 2.316 -0.198
C10 -1.371 1.543 -1.158
N11 -2.131 0.883 -1.702
H12 -1.274 -2.576 -1.380
H13 -0.438 -3.760 -0.278
H14 0.417 -3.183 -1.786
H15 -1.490 -0.889 -0.010
H16 -0.882 0.513 1.772
H17 0.711 -0.222 1.894
H18 1.779 0.121 -0.197
H19 2.060 2.036 1.505
H20 -1.011 2.766 0.471
H21 0.075 2.985 -0.856

Displacements:
C1 -0.032 -0.014 -0.080
C2 0.043 -0.023 -0.053
O3 -0.008 -0.001 -0.056
N4 -0.005 0.075 0.015
C5 -0.052 -0.019 0.019
C6 -0.007 0.081 -0.078
O7 0.002 0.023 0.000
O8 -0.021 -0.007 0.034
C9 -0.010 0.056 0.056
C10 0.036 0.037 -0.065
N11 0.035 -0.006 0.007
H12 -0.024 0.044 0.003
H13 -0.021 0.003 0.041
H14 0.021 -0.009 -0.017
H15 -0.009 0.004 -0.054
H16 0.012 -0.018 -0.058
H17 0.007 -0.012 0.020
H18 0.005 0.052 0.050
H19 0.018 -0.052 0.060
H20 0.040 -0.057 -0.010
H21 -0.003 0.019 0.013

Forces:
C1 1.093 -0.173 3.021
C2 -4.719 2.057 0.678
O3 2.898 -0.211 0.308
N4 -0.515 -5.151 -3.528
C5 4.930 1.388 -1.955
C6 0.237 -3.188 4.507
O7 -0.021 1.028 -0.988
O8 2.073 0.001 -0.583
C9 2.666 -2.718 -7.093
C10 1.158 1.175 2.152
N11 -0.874 -0.707 -0.996
H12 -0.437 -0.044 -0.551
H13 0.054 1.021 -1.406
H14 -0.215 -0.306 -0.538
H15 0.986 0.476 0.738
H16 -2.833 1.393 2.317
H17 -0.861 0.556 -0.639
H18 -0.005 -0.496 0.161
H19 -2.034 0.435 -0.043
H20 -3.313 2.950 4.101
H21 -0.265 0.513 0.339

Work:
C1 0.137
C2 0.143
O3 0.020
N4 0.218
C5 0.160
C6 0.306
O7 -0.012
O8 0.032
C9 0.288
C10 0.027
N11 0.017
H12 -0.003
H13 0.028
H14 -0.004
H15 0.023
H16 0.097
H17 0.013
H18 0.009
H19 0.031
H20 0.171
H21 -0.007

Sum of the work: 1.693 eV. Energy above the relaxed shape: 1.676 eV

CO/C(CCO)=N\CNC(C)=O:

Positions:
C1 2.915 0.206 -2.065
O2 1.744 -0.232 -1.226
C3 1.026 0.699 -0.673
C4 1.207 2.082 -0.874
C5 0.367 3.020 -0.070
O6 -1.121 2.822 -0.481
N7 0.037 0.318 0.060
C8 -0.187 -1.173 0.094
N9 -1.350 -1.333 0.970
C10 -1.791 -2.525 1.337
C11 -2.879 -2.652 2.277
O12 -1.277 -3.602 0.865
H13 3.282 -0.706 -2.487
H14 3.642 0.671 -1.480
H15 2.577 0.858 -2.860
H16 2.230 2.358 -0.579
H17 1.179 2.408 -1.996
H18 0.416 2.770 0.890
H19 0.621 4.033 -0.274
H20 -1.271 1.951 -0.285
H21 0.665 -1.601 0.525
H22 -0.388 -1.634 -0.820
H23 -1.759 -0.529 1.449
H24 -3.355 -1.701 2.504
H25 -2.695 -3.188 3.149
H26 -3.867 -3.170 1.791

Displacements:
C1 0.025 0.042 -0.026
O2 -0.029 0.030 0.038
C3 0.052 0.038 0.007
C4 -0.056 -0.038 0.012
C5 0.048 0.005 0.028
O6 -0.098 -0.051 0.025
N7 0.050 0.040 0.038
C8 0.017 -0.024 -0.073
N9 -0.002 0.001 -0.061
C10 0.022 0.047 0.022
C11 0.114 -0.013 0.023
O12 0.026 -0.028 0.027
H13 -0.040 0.038 -0.041
H14 0.011 0.001 -0.060
H15 -0.006 0.043 -0.005
H16 -0.063 0.029 0.014
H17 0.002 0.054 -0.047
H18 -0.013 -0.034 -0.080
H19 0.031 -0.022 -0.006
H20 -0.030 -0.003 0.027
H21 -0.013 0.025 -0.076
H22 -0.001 -0.003 -0.026
H23 -0.014 -0.012 -0.006
H24 0.011 -0.043 -0.037
H25 -0.001 -0.002 0.003
H26 -0.079 0.030 0.021

Forces:
C1 -2.390 -1.059 -0.051
O2 3.125 -0.321 -2.297
C3 -3.173 -2.079 1.854
C4 2.170 3.971 -2.362
C5 -3.805 -0.915 -4.336
O6 3.066 4.481 -0.212
N7 -0.371 -1.191 -0.668
C8 -0.939 2.934 2.016
N9 -0.120 1.120 0.370
C10 2.260 -4.502 -2.131
C11 -5.168 0.557 -1.426
O12 -0.873 2.708 0.932
H13 0.185 -0.412 -0.108
H14 1.010 0.677 1.035
H15 -0.116 0.094 -0.036
H16 0.220 -0.150 -0.161
H17 -0.188 -0.845 1.800
H18 0.288 -0.677 4.089
H19 -0.056 0.636 -0.098
H20 -0.438 -3.556 0.868
H21 1.121 -1.011 0.675
H22 -0.236 -0.413 -1.682
H23 0.618 -0.262 -0.582
H24 0.389 0.350 0.474
H25 0.719 -0.863 1.311
H26 2.703 0.728 0.726

Work:
C1 0.051
O2 0.094
C3 0.116
C4 0.150
C5 0.154
O6 0.267
N7 0.046
C8 0.117
N9 0.011
C10 0.104
C11 0.315
O12 0.037
H13 0.009
H14 0.025
H15 -0.002
H16 0.010
H17 0.065
H18 0.154
H19 0.008
H20 -0.024
H21 0.046
H22 -0.023
H23 0.001
H24 0.014
H25 -0.002
H26 0.088

Sum of the work: 1.831 eV. Energy above the relaxed shape: 1.866 eV

CO/C(CP(C)C)=N/CCO:

Positions:
C1 1.301 -1.792 1.639
O2 0.387 -0.708 1.786
C3 0.426 0.229 0.815
C4 -0.593 1.294 1.058
P5 -2.344 0.904 0.545
C6 -2.708 -0.548 1.605
C7 -2.087 0.035 -1.052
N8 1.241 0.118 -0.150
C9 1.208 1.171 -1.206
C10 1.991 0.551 -2.387
O11 3.266 0.058 -2.033
H12 1.129 -2.317 0.702
H13 1.113 -2.445 2.486
H14 2.327 -1.430 1.656
H15 -0.640 1.505 2.126
H16 -0.305 2.213 0.552
H17 -2.713 -0.243 2.650
H18 -1.991 -1.356 1.478
H19 -3.707 -0.904 1.354
H20 -3.028 -0.448 -1.319
H21 -1.303 -0.723 -1.003
H22 -1.849 0.748 -1.840
H23 0.297 1.499 -1.477
H24 1.866 1.997 -0.818
H25 1.370 -0.246 -2.809
H26 2.142 1.311 -3.152
H27 3.123 -0.447 -1.225

Displacements:
C1 0.000 0.000 0.000
O2 0.000 0.000 0.000
C3 0.000 0.000 0.000
C4 0.000 0.000 0.000
P5 0.000 0.000 0.000
C6 0.000 0.000 0.000
C7 0.000 0.000 0.000
N8 0.000 0.000 0.000
C9 -0.080 0.027 -0.024
C10 0.000 0.000 0.000
O11 0.000 0.000 0.000
H12 0.000 0.000 0.000
H13 0.000 0.000 0.000
H14 0.000 0.000 0.000
H15 0.000 0.000 0.000
H16 0.000 0.000 0.000
H17 0.000 0.000 0.000
H18 0.000 0.000 0.000
H19 0.000 0.000 0.000
H20 0.000 0.000 0.000
H21 0.000 0.000 0.000
H22 0.000 0.000 0.000
H23 0.000 0.000 0.000
H24 0.000 0.000 0.000
H25 0.000 0.000 0.000
H26 0.000 0.000 0.000
H27 0.000 0.000 0.000

Forces:
C1 0.009 0.010 0.038
O2 0.036 0.013 0.067
C3 -0.077 -0.091 0.092
C4 -0.046 -0.036 -0.024
P5 0.011 0.002 0.026
C6 -0.008 0.012 -0.011
C7 0.011 -0.003 -0.016
N8 -0.511 0.602 -0.590
C9 5.464 -1.610 1.599
C10 -0.700 0.288 -0.071
O11 -0.302 0.187 0.253
H12 -0.005 0.000 -0.008
H13 0.011 0.015 -0.024
H14 -0.013 -0.010 0.000
H15 0.001 0.003 0.027
H16 0.007 0.006 0.005
H17 0.005 0.002 0.007
H18 0.008 -0.008 -0.004
H19 -0.008 -0.003 -0.005
H20 0.006 0.003 -0.003
H21 -0.011 0.008 0.001
H22 -0.008 -0.008 0.004
H23 -3.138 1.039 -0.874
H24 -0.831 -0.373 -0.370
H25 0.060 -0.038 -0.058
H26 0.040 -0.036 -0.060
H27 -0.009 0.026 -0.003

Work:
C1 0.000
O2 0.000
C3 0.000
C4 0.000
P5 0.000
C6 0.000
C7 0.000
N8 0.000
C9 0.259
C10 0.000
O11 0.000
H12 0.000
H13 0.000
H14 0.000
H15 0.000
H16 0.000
H17 0.000
H18 0.000
H19 0.000
H20 0.000
H21 0.000
H22 0.000
H23 0.000
H24 0.000
H25 0.000
H26 0.000
H27 0.000

Sum of the work: 0.259 eV. Energy above the relaxed shape: 0.244 eV